Computed bond strengths of Cc1ccc2cc(CO)oc2c1 (isolated molecules, 298.15 K, machine-learned potential, ±2 kJ/mol)

bond: radicals formed, bond dissociation enthalpy (kJ/mol)
- C-C: methyl radical ([CH3]) + OCc1cc2cc[c]cc2o1, 433
- C-C: Cc1ccc2c[c]oc2c1 + [CH2]O, 452
- C-O: [CH2]c1cc2ccc(C)cc2o1 + hydroxyl radical ([OH]), 322
- C-H: [CH2]c1ccc2cc(CO)oc2c1 + hydrogen atom ([H]), 371
- C-H: Cc1[c]cc2cc(CO)oc2c1 + hydrogen atom ([H]), 473
- C-H: Cc1c[c]c2cc(CO)oc2c1 + hydrogen atom ([H]), 474
- C-H: Cc1ccc2[c]c(CO)oc2c1 + hydrogen atom ([H]), 503
- C-H: Cc1ccc2cc([CH]O)oc2c1 + hydrogen atom ([H]), 334
- O-H: Cc1ccc2cc(C[O])oc2c1 + hydrogen atom ([H]), 444
- C-H: Cc1[c]c2oc(CO)cc2cc1 + hydrogen atom ([H]), 481